## Proton affinities (calculated, isolated molecules, 298.15 K, from a machine-learned potential, ±0.5 kcal/mol)

### N#CC(Cl)CCC1CC1

| ion formed | atom | proton affinity (kcal/mol) |
| --- | --- | --- |
| [NH+]#CC(Cl)CCC1CC1 | N | 186.7 |

### O=CCC(O)=CCF

| ion formed | atom | proton affinity (kcal/mol) |
| --- | --- | --- |
| OC(=CCF)CC=[OH+] | O | 198.5 |

### NCC1CN([N+](=O)[O-])CCO1

| ion formed | atom | proton affinity (kcal/mol) |
| --- | --- | --- |
| [NH3+]CC1CN([N+](=O)[O-])CCO1 | N | 220.7 |
| NCC1C[NH+]([N+](=O)[O-])CCO1 | N | 205.7 |

### CSc1cccnc1OS(C)(=O)=O

| ion formed | atom | proton affinity (kcal/mol) |
| --- | --- | --- |
| CSc1ccc[nH+]c1OS(C)(=O)=O | N | 221.0 |
| C[SH+]c1cccnc1OS(C)(=O)=O | S | 200.2 |
| CSc1cccnc1[OH+]S(C)(=O)=O | O | 185.6 |

### C#Cc1cc2cccc(S(C)(=O)=O)c2[nH]1

| ion formed | atom | proton affinity (kcal/mol) |
| --- | --- | --- |
| C#Cc1cc2cccc(S(C)(=O)=[OH+])c2[nH]1 | O | 198.1 |

### CC(=O)c1ccncc1C(=O)O

| ion formed | atom | proton affinity (kcal/mol) |
| --- | --- | --- |
| CC(=O)c1cc[nH+]cc1C(=O)O | N | 216.4 |
| CC(=[OH+])c1ccncc1C(=O)O | O | 209.6 |

### CC(C)(C)C1COO1

| ion formed | atom | proton affinity (kcal/mol) |
| --- | --- | --- |
| CC(C)(C)C1CO[OH+]1 | O | 186.4 |
| CC(C)(C)C1C[OH+]O1 | O | 182.2 |

### COc1ccc(C=CC=NSC)cc1

| ion formed | atom | proton affinity (kcal/mol) |
| --- | --- | --- |
| COc1ccc(C=CC=[NH+]SC)cc1 | N | 228.3 |
| COc1ccc(C=CC=N[SH+]C)cc1 | S | 208.3 |
| C[OH+]c1ccc(C=CC=NSC)cc1 | O | 188.0 |

### O=CC1CCCCC1CO

| ion formed | atom | proton affinity (kcal/mol) |
| --- | --- | --- |
| OCC1CCCCC1C=[OH+] | O | 211.7 |

### O=C1CC([SiH3])C(=O)O1

| ion formed | atom | proton affinity (kcal/mol) |
| --- | --- | --- |
| O=C1CC([SiH3])C(=[OH+])O1 | O | 192.6 |
| O=C1OC(=[OH+])CC1[SiH3] | O | 192.2 |